Calculated effects of one substituent (isolated molecules, 298.15 K, machine-learned potential, ±3 kJ/mol):

Bond dissociation enthalpy

substituent: molecule; product; bond dissociation enthalpy (kJ/mol)
- 4-fluorophenyl: COC(CO)(OC)c1ccc(F)cc1; CO[C](OC)c1ccc(F)cc1 + [CH2]O; 324
- dimethylphosphino: COC(CO)(OC)P(C)C; CO[C](OC)P(C)C + [CH2]O; 331
- methoxymethyl: COCC(CO)(OC)OC; COC[C](OC)OC + [CH2]O; 350
- cyclobutyl: COC(CO)(OC)C1CCC1; CO[C](OC)C1CCC1 + [CH2]O; 354
- cyclopropyl: COC(CO)(OC)C1CC1; CO[C](OC)C1CC1 + [CH2]O; 356
- methyl: COC(C)(CO)OC; CO[C](C)OC + [CH2]O; 357
- H: COC(CO)OC; CO[CH]OC + [CH2]O; 360

Deprotonation enthalpy

substituent: molecule; product; deprotonation enthalpy (kJ/mol)
- cyano: N#Cc1cccc(NC(=O)Cc2ccccc2)c1; N#Cc1cccc([N-]C(=O)Cc2ccccc2)c1; 1408
- formyl: O=Cc1cccc(NC(=O)Cc2ccccc2)c1; O=Cc1cccc([N-]C(=O)Cc2ccccc2)c1; 1420
- bromo: O=C(Cc1ccccc1)Nc1cccc(Br)c1; O=C(Cc1ccccc1)[N-]c1cccc(Br)c1; 1427
- chloro: O=C(Cc1ccccc1)Nc1cccc(Cl)c1; O=C(Cc1ccccc1)[N-]c1cccc(Cl)c1; 1428
- fluoro: O=C(Cc1ccccc1)Nc1cccc(F)c1; O=C(Cc1ccccc1)[N-]c1cccc(F)c1; 1433
- mercapto: O=C(Cc1ccccc1)Nc1cccc(S)c1; O=C(Cc1ccccc1)[N-]c1cccc(S)c1; 1435
- ethynyl: C#Cc1cccc(NC(=O)Cc2ccccc2)c1; C#Cc1cccc([N-]C(=O)Cc2ccccc2)c1; 1435
- hydroxymethyl: O=C(Cc1ccccc1)Nc1cccc(CO)c1; O=C(Cc1ccccc1)[N-]c1cccc(CO)c1; 1436
- methylthio: CSc1cccc(NC(=O)Cc2ccccc2)c1; CSc1cccc([N-]C(=O)Cc2ccccc2)c1; 1438
- hydroxy: O=C(Cc1ccccc1)Nc1cccc(O)c1; O=C(Cc1ccccc1)[N-]c1cccc(O)c1; 1442
- aminomethyl: NCc1cccc(NC(=O)Cc2ccccc2)c1; NCc1cccc([N-]C(=O)Cc2ccccc2)c1; 1443
- vinyl: C=Cc1cccc(NC(=O)Cc2ccccc2)c1; C=Cc1cccc([N-]C(=O)Cc2ccccc2)c1; 1444
- methoxy: COc1cccc(NC(=O)Cc2ccccc2)c1; COc1cccc([N-]C(=O)Cc2ccccc2)c1; 1446
- H: O=C(Cc1ccccc1)Nc1ccccc1; O=C(Cc1ccccc1)[N-]c1ccccc1; 1449
- ethyl: CCc1cccc(NC(=O)Cc2ccccc2)c1; CCc1cccc([N-]C(=O)Cc2ccccc2)c1; 1451
- methyl: Cc1cccc(NC(=O)Cc2ccccc2)c1; Cc1cccc([N-]C(=O)Cc2ccccc2)c1; 1452
- amino: Nc1cccc(NC(=O)Cc2ccccc2)c1; Nc1cccc([N-]C(=O)Cc2ccccc2)c1; 1454

Proton affinity

substituent: molecule; product; proton affinity (kJ/mol)
- ethynyl: C#Cc1cccc(C(=O)COC)c1; C#Cc1cccc(C(=[OH+])COC)c1; 845
- methoxycarbonyl: COCC(=O)c1cccc(C(=O)OC)c1; COCC(=[OH+])c1cccc(C(=O)OC)c1; 846
- hydroxy: COCC(=O)c1cccc(O)c1; COCC(=[OH+])c1cccc(O)c1; 851
- vinyl: C=Cc1cccc(C(=O)COC)c1; C=Cc1cccc(C(=[OH+])COC)c1; 854
- cyano: COCC(=O)c1cccc(C#N)c1; COCC(=[OH+])c1cccc(C#N)c1; 856
- nitro: COCC(=O)c1cccc([N+](=O)[O-])c1; COCC(=[OH+])c1cccc([N+](=O)[O-])c1; 856
- phenyl: COCC(=O)c1cccc(-c2ccccc2)c1; COCC(=[OH+])c1cccc(-c2ccccc2)c1; 858
- trifluoromethyl: COCC(=O)c1cccc(C(F)(F)F)c1; COCC(=[OH+])c1cccc(C(F)(F)F)c1; 868
- methylsulfonyl: COCC(=O)c1cccc(S(C)(=O)=O)c1; COCC(=[OH+])c1cccc(S(C)(=O)=O)c1; 869
- fluoro: COCC(=O)c1cccc(F)c1; COCC(=[OH+])c1cccc(F)c1; 876
- formyl: COCC(=O)c1cccc(C=O)c1; COCC(=[OH+])c1cccc(C=O)c1; 876
- chloro: COCC(=O)c1cccc(Cl)c1; COCC(=[OH+])c1cccc(Cl)c1; 878
- bromo: COCC(=O)c1cccc(Br)c1; COCC(=[OH+])c1cccc(Br)c1; 878
- carboxy: COCC(=O)c1cccc(C(=O)O)c1; COCC(=[OH+])c1cccc(C(=O)O)c1; 883
- acetyl: COCC(=O)c1cccc(C(C)=O)c1; COCC(=[OH+])c1cccc(C(C)=O)c1; 886
- carbamoyl: COCC(=O)c1cccc(C(N)=O)c1; COCC(=[OH+])c1cccc(C(N)=O)c1; 888
- mercapto: COCC(=O)c1cccc(S)c1; COCC(=[OH+])c1cccc(S)c1; 888
- H: COCC(=O)c1ccccc1; COCC(=[OH+])c1ccccc1; 893
- methylthio: COCC(=O)c1cccc(SC)c1; COCC(=[OH+])c1cccc(SC)c1; 896
- acetoxy: COCC(=O)c1cccc(OC(C)=O)c1; COCC(=[OH+])c1cccc(OC(C)=O)c1; 897
- methoxy: COCC(=O)c1cccc(OC)c1; COCC(=[OH+])c1cccc(OC)c1; 899
- methyl: COCC(=O)c1cccc(C)c1; COCC(=[OH+])c1cccc(C)c1; 901
- ethyl: CCc1cccc(C(=O)COC)c1; CCc1cccc(C(=[OH+])COC)c1; 903
- cyclopropyl: COCC(=O)c1cccc(C2CC2)c1; COCC(=[OH+])c1cccc(C2CC2)c1; 903
- isopropyl: COCC(=O)c1cccc(C(C)C)c1; COCC(=[OH+])c1cccc(C(C)C)c1; 904
- tert-butyl: COCC(=O)c1cccc(C(C)(C)C)c1; COCC(=[OH+])c1cccc(C(C)(C)C)c1; 907
- hydroxymethyl: COCC(=O)c1cccc(CO)c1; COCC(=[OH+])c1cccc(CO)c1; 907
- amino: COCC(=O)c1cccc(N)c1; COCC(=[OH+])c1cccc(N)c1; 909
- benzyl: COCC(=O)c1cccc(Cc2ccccc2)c1; COCC(=[OH+])c1cccc(Cc2ccccc2)c1; 911
- acetamido: COCC(=O)c1cccc(NC(C)=O)c1; COCC(=[OH+])c1cccc(NC(C)=O)c1; 911
- aminomethyl: COCC(=O)c1cccc(CN)c1; COCC(=[OH+])c1cccc(CN)c1; 911
- dimethylamino: COCC(=O)c1cccc(N(C)C)c1; COCC(=[OH+])c1cccc(N(C)C)c1; 920